## Bond lengths and angles (calculated, isolated molecules, atoms numbered as in the SMILES, hydrogens last)

### C[C@H]1N[C@H]2CC[C@@](N(C)C)(S(C)(=O)=O)[C@]2(Br)[C@H]1C#N

bond,length (Å)
C1-C2,1.513
C2-N3,1.476
N3-C4,1.444
C4-C5,1.511
C5-C6,1.554
C6-C7,1.566
C7-N8,1.449
N8-C9,1.460
N8-C10,1.460
C7-S11,1.885
S11-C12,1.770
S11=O13,1.435
S11=O14,1.439
C7-C15,1.554
C15-Br16,1.964
C15-C17,1.529
C17-C18,1.455
C18#N19,1.157
C17-C2,1.601
C15-C4,1.538

angle,value (degrees)
C1-C2-N3,111.9
C1-C2-C17,115.3
N3-C2-C17,106.7
C2-N3-C4,103.3
N3-C4-C5,124.7
N3-C4-C15,106.5
C5-C4-C15,105.5
C4-C5-C6,102.7
C5-C6-C7,108.4
C6-C7-N8,114.0
C6-C7-S11,104.1
C6-C7-C15,100.2
N8-C7-S11,111.6
N8-C7-C15,107.6

### C[C@H]1N[C@H]2CC[C@@](N(C)C)(S(C)(=O)=O)[C@]2(Br)[C@@H]1C#N

bond,length (Å)
C1-C2,1.512
C2-N3,1.472
N3-C4,1.444
C4-C5,1.516
C5-C6,1.553
C6-C7,1.558
C7-N8,1.445
N8-C9,1.456
N8-C10,1.469
C7-S11,1.870
S11-C12,1.778
S11=O13,1.439
S11=O14,1.437
C7-C15,1.556
C15-Br16,1.988
C15-C17,1.539
C17-C18,1.460
C18#N19,1.157
C17-C2,1.611
C15-C4,1.536

angle,value (degrees)
C1-C2-N3,112.6
C1-C2-C17,113.5
N3-C2-C17,107.9
C2-N3-C4,103.3
N3-C4-C5,123.1
N3-C4-C15,106.5
C5-C4-C15,106.1
C4-C5-C6,103.4
C5-C6-C7,107.8
C6-C7-N8,113.5
C6-C7-S11,108.9
C6-C7-C15,100.1
N8-C7-S11,108.4
N8-C7-C15,108.4

### C[C@H]1N[C@H]2CCCN[C@]2([C@H](C#N)NP(C)C)C[C@@H]1O

bond,length (Å)
C1-C2,1.515
C2-N3,1.467
N3-C4,1.458
C4-C5,1.518
C5-C6,1.529
C6-C7,1.524
C7-N8,1.462
N8-C9,1.462
C9-C10,1.568
C10-C11,1.476
C11#N12,1.157
C10-N13,1.452
N13-P14,1.710
P14-C15,1.832
P14-C16,1.839
C9-C17,1.530
C17-C18,1.527
C18-O19,1.423
C18-C2,1.524
C9-C4,1.537

angle,value (degrees)
C1-C2-N3,109.8
C1-C2-C18,111.8
N3-C2-C18,108.4
C2-N3-C4,111.6
N3-C4-C5,113.3
N3-C4-C9,110.1
C5-C4-C9,111.4
C4-C5-C6,108.7
C5-C6-C7,111.8
C6-C7-N8,110.2
C7-N8-C9,115.3
N8-C9-C10,109.9
N8-C9-C17,108.2
N8-C9-C4,105.6

### C[C@H]1N[C@H]2CCCN[C@@]2([C@H](C#N)NP(C)C)C[C@H]1O

bond,length (Å)
C1-C2,1.514
C2-N3,1.460
N3-C4,1.459
C4-C5,1.533
C5-C6,1.538
C6-C7,1.521
C7-N8,1.470
N8-C9,1.471
C9-C10,1.558
C10-C11,1.480
C11#N12,1.158
C10-N13,1.453
N13-P14,1.720
P14-C15,1.835
P14-C16,1.826
C9-C17,1.534
C17-C18,1.527
C18-O19,1.411
C18-C2,1.530
C9-C4,1.535

angle,value (degrees)
C1-C2-N3,109.7
C1-C2-C18,111.8
N3-C2-C18,108.8
C2-N3-C4,113.0
N3-C4-C5,110.2
N3-C4-C9,107.9
C5-C4-C9,112.1
C4-C5-C6,113.4
C5-C6-C7,110.9
C6-C7-N8,113.7
C7-N8-C9,117.2
N8-C9-C10,109.5
N8-C9-C17,109.0
N8-C9-C4,110.1

### C[C@H]1N[C@H]2CCCN[C@@]2([C@@H](C#N)NP(C)C)C[C@H]1O

bond,length (Å)
C1-C2,1.518
C2-N3,1.462
N3-C4,1.477
C4-C5,1.533
C5-C6,1.521
C6-C7,1.520
C7-N8,1.463
N8-C9,1.474
C9-C10,1.558
C10-C11,1.487
C11#N12,1.158
C10-N13,1.444
N13-P14,1.708
P14-C15,1.836
P14-C16,1.827
C9-C17,1.541
C17-C18,1.539
C18-O19,1.422
C18-C2,1.521
C9-C4,1.544

angle,value (degrees)
C1-C2-N3,109.2
C1-C2-C18,113.2
N3-C2-C18,106.8
C2-N3-C4,119.4
N3-C4-C5,109.8
N3-C4-C9,113.0
C5-C4-C9,111.3
C4-C5-C6,112.2
C5-C6-C7,108.7
C6-C7-N8,112.0
C7-N8-C9,115.4
N8-C9-C10,104.0
N8-C9-C17,109.4
N8-C9-C4,112.7

### C[C@H]1N[C@H]2COCC[C@@H]2CS1

bond,length (Å)
C1-C2,1.514
C2-N3,1.453
N3-C4,1.456
C4-C5,1.520
C5-O6,1.412
O6-C7,1.417
C7-C8,1.519
C8-C9,1.526
C9-C10,1.520
C10-S11,1.807
S11-C2,1.812
C9-C4,1.526

angle,value (degrees)
C1-C2-N3,110.1
C1-C2-S11,108.3
N3-C2-S11,110.4
C2-N3-C4,113.3
N3-C4-C5,109.3
N3-C4-C9,110.9
C5-C4-C9,109.4
C4-C5-O6,111.4
C5-O6-C7,111.1
O6-C7-C8,111.4
C7-C8-C9,110.5
C8-C9-C10,111.8
C8-C9-C4,108.8
C10-C9-C4,111.2